Calculated geometry (isolated molecules, Å, at the energy minimum):

25
C12H6F2N4O
C 2.04 2.22 -1.04
F -3.61 -2.03 0.84
H 3.42 3.67 -1.75
C -0.71 -2.12 -0.45
C 1.24 2.40 0.05
H -0.95 -3.13 -0.77
C -1.60 0.39 2.15
C -1.00 -0.26 1.04
N 0.59 -0.12 -0.77
C 1.48 -2.41 -3.23
H 2.17 1.42 -1.74
C 0.24 -1.38 -1.13
N 1.46 3.62 0.60
C -1.33 -1.55 0.65
N 2.38 4.22 -0.11
C -2.40 -2.30 1.39
H -2.57 1.42 3.93
C -0.01 0.40 0.27
H 1.97 -2.83 -4.07
C 0.92 -1.92 -2.27
C -2.12 0.93 3.10
O 0.30 1.64 0.68
H -2.44 -2.04 2.45
N 2.72 3.39 -1.09
F -2.19 -3.63 1.28

Structure: C#Cc1cc(C(F)F)c(C#C)c(Oc2c[nH]nn2)n1